Conformers, calculated (isolated molecules, atoms numbered as in the SMILES, hydrogens last, from a machine-learned potential, ±0.4 kJ/mol):

CC[C@H](N[C@@H]1COC[C@H](OC)C1)c1ncco1:

conformer: shape, relative energy (kJ/mol)
1: C1-C2-C3-N4 -57°; C2-C3-N4-C5 -91°; C3-N4-C5-C6 -173°; C8-C9-O10-C11 77°; C2-C3-C13-N14 19°; N4 on C5 equatorial; O10 on C9 equatorial, 0.00
2: C1-C2-C3-N4 -168°; C2-C3-N4-C5 -91°; C3-N4-C5-C6 -169°; C8-C9-O10-C11 169°; C2-C3-C13-N14 -146°; N4 on C5 equatorial; O10 on C9 equatorial, 1.54
3: C1-C2-C3-N4 58°; C2-C3-N4-C5 89°; C3-N4-C5-C6 -96°; C8-C9-O10-C11 -74°; C2-C3-C13-N14 139°; N4 on C5 equatorial; O10 on C9 equatorial; hydrogen bond N4-H···N14 2.21 Å, 4.73
4: C1-C2-C3-N4 -63°; C2-C3-N4-C5 173°; C3-N4-C5-C6 85°; C8-C9-O10-C11 76°; C2-C3-C13-N14 51°; N4 on C5 equatorial; O10 on C9 equatorial, 6.83
5: C1-C2-C3-N4 -174°; C2-C3-N4-C5 -69°; C3-N4-C5-C6 -98°; C8-C9-O10-C11 -61°; C2-C3-C13-N14 -138°; N4 on C5 equatorial; O10 on C9 equatorial, 13.37

CC[C@](Nc1ccncc1)(C(C)=O)c1ccc2[nH]cnc2c1:

1: C1-C2-C3-N4 52°; C2-C3-N4-C5 62°; C3-N4-C5-C6 -170°; C2-C3-C11-C12 -58°; C2-C3-C14-C15 -170°; hydrogen bond N4-H···O13 2.05 Å, 0.00
2: C1-C2-C3-N4 52°; C2-C3-N4-C5 58°; C3-N4-C5-C6 -165°; C2-C3-C11-C12 -60°; C2-C3-C14-C15 12°, 4.41
3: C1-C2-C3-N4 -58°; C2-C3-N4-C5 97°; C3-N4-C5-C6 -15°; C2-C3-C11-C12 -70°; C2-C3-C14-C15 -173°; hydrogen bond N4-H···O13 2.00 Å, 10.89
4: C1-C2-C3-N4 -58°; C2-C3-N4-C5 -55°; C3-N4-C5-C6 157°; C2-C3-C11-C12 162°; C2-C3-C14-C15 -143°, 14.03
5: C1-C2-C3-N4 47°; C2-C3-N4-C5 54°; C3-N4-C5-C6 -157°; C2-C3-C11-C12 158°; C2-C3-C14-C15 -148°, 18.67

CC[C@H](Nc1ccsn1)[C@@]12CCN[C@@H]1NCC2:

1: C1-C2-C3-N4 -56°; C2-C3-N4-C5 -63°; C3-N4-C5-C6 62°; C2-C3-C10-C11 63°, 0.00
2: C1-C2-C3-N4 67°; C2-C3-N4-C5 74°; C3-N4-C5-C6 -164°; C2-C3-C10-C11 -47°, 0.59
3: C1-C2-C3-N4 67°; C2-C3-N4-C5 111°; C3-N4-C5-C6 -165°; C2-C3-C10-C11 81°, 1.50
4: C1-C2-C3-N4 64°; C2-C3-N4-C5 61°; C3-N4-C5-C6 40°; C2-C3-C10-C11 80°, 2.80
5: C1-C2-C3-N4 -58°; C2-C3-N4-C5 -70°; C3-N4-C5-C6 68°; C2-C3-C10-C11 -176°, 3.05

CC[C@H](Nc1ncon1)C(N)=O:

1: C1-C2-C3-N4 -175°; C2-C3-N4-C5 160°; C3-N4-C5-N6 172°; C2-C3-C10-N11 -148°; C3-C10-N11-H21 -17°; hydrogen bond N11-H···N9 2.27 Å, 0.00
2: C1-C2-C3-N4 64°; C2-C3-N4-C5 86°; C3-N4-C5-N6 168°; C2-C3-C10-N11 -59°; C3-C10-N11-H21 -7°, 1.47
3: C1-C2-C3-N4 -65°; C2-C3-N4-C5 158°; C3-N4-C5-N6 173°; C2-C3-C10-N11 -152°; C3-C10-N11-H21 -170°; hydrogen bond N11-H···N9 2.24 Å, 2.04
4: C1-C2-C3-N4 50°; C2-C3-N4-C5 153°; C3-N4-C5-N6 176°; C2-C3-C10-N11 -166°; C3-C10-N11-H21 -176°; hydrogen bond N11-H···N9 2.14 Å, 6.69
5: C1-C2-C3-N4 -175°; C2-C3-N4-C5 164°; C3-N4-C5-N6 -20°; C2-C3-C10-N11 -144°; C3-C10-N11-H21 -15°, 7.28

CC[C@H](Nc1nn[nH]n1)c1ccc2cnnnc2c1/C=N/O:

1: C1-C2-C3-N4 -63°; C2-C3-N4-C5 -75°; C3-N4-C5-N6 29°; C2-C3-C10-C11 29°; C18-C19-C20-N21 155°; hydrogen bond N4-H···N21 2.19 Å, 0.00
2: C1-C2-C3-N4 -63°; C2-C3-N4-C5 161°; C3-N4-C5-N6 -21°; C2-C3-C10-C11 -120°; C18-C19-C20-N21 -147°; hydrogen bond N4-H···N21 2.03 Å, 1.79
3: C1-C2-C3-N4 -176°; C2-C3-N4-C5 160°; C3-N4-C5-N6 163°; C2-C3-C10-C11 -121°; C18-C19-C20-N21 -146°; hydrogen bond N4-H···N21 2.05 Å, 3.20
4: C1-C2-C3-N4 -172°; C2-C3-N4-C5 72°; C3-N4-C5-N6 -160°; C2-C3-C10-C11 -120°; C18-C19-C20-N21 -141°; hydrogen bond N4-H···N21 2.02 Å, 6.79

CC[C@H](Nc1nnn[nH]1)[C@H](N)/C=N\c1ccccn1:

1: C1-C2-C3-N4 179°; C2-C3-N4-C5 134°; C3-N4-C5-N6 -140°; C2-C3-C10-N11 176°; C3-C10-N11-H29 169°; hydrogen bond N9-H···N11 2.15 Å, 0.00
2: C1-C2-C3-N4 -58°; C2-C3-N4-C5 -48°; C3-N4-C5-N6 143°; C2-C3-C10-N11 44°; C3-C10-N11-H29 174°; hydrogen bond N9-H···N11 1.92 Å; hydrogen bond N11-H···N19 2.23 Å, 2.95
3: C1-C2-C3-N4 -175°; C2-C3-N4-C5 161°; C3-N4-C5-N6 -11°; C2-C3-C10-N11 -99°; C3-C10-N11-H29 -65°; hydrogen bond N4-H···N19 2.04 Å, 4.49
4: C1-C2-C3-N4 78°; C2-C3-N4-C5 -55°; C3-N4-C5-N6 114°; C2-C3-C10-N11 -58°; C3-C10-N11-H29 -66°; hydrogen bond N9-H···N19 1.81 Å, 4.76
5: C1-C2-C3-N4 -170°; C2-C3-N4-C5 154°; C3-N4-C5-N6 -138°; C2-C3-C10-N11 -163°; C3-C10-N11-H29 63°; hydrogen bond N9-H···N11 1.93 Å, 8.23